**Conformers (computed, gas phase, atoms numbered as in the SMILES, hydrogens last, from a machine-learned potential, ±0.1 kcal/mol)**

NC(=O)[C@@H]1[C@@H](N)[C@@](/C=N\O)(/C=N/O)CCC[C@@H]1O

conformer,shape,energy above the lowest (kcal/mol)
1,H19-N1-C2-O3 -159°; N1-C2-C4-C5 -63°; C4-C5-N6-H23 83°; C5-C7-C8-N9 92°; C8-N9-O10-H26 174°; hydrogen bond N1-H···N6 1.98 Å; hydrogen bond O18-H···O3 1.95 Å,0.00
2,H19-N1-C2-O3 -177°; N1-C2-C4-C5 -106°; C4-C5-N6-H23 -172°; C5-C7-C8-N9 -52°; C8-N9-O10-H26 -179°; hydrogen bond O18-H···O3 1.99 Å,0.21
3,H19-N1-C2-O3 -9°; N1-C2-C4-C5 -120°; C4-C5-N6-H23 -80°; C5-C7-C8-N9 93°; C8-N9-O10-H26 176°; hydrogen bond N6-H···O10 2.17 Å; hydrogen bond O18-H···O3 2.08 Å,0.62
4,H19-N1-C2-O3 -11°; N1-C2-C4-C5 70°; C4-C5-N6-H23 47°; C5-C7-C8-N9 -66°; C8-N9-O10-H26 179°; hydrogen bond N1-H···O18 2.12 Å; hydrogen bond O18-H···O10 2.15 Å,1.31
5,H19-N1-C2-O3 1°; N1-C2-C4-C5 -44°; C4-C5-N6-H23 63°; C5-C7-C8-N9 164°; C8-N9-O10-H26 -179°; hydrogen bond N1-H···N6 2.00 Å; hydrogen bond O18-H···O3 1.91 Å,1.89

NC(=O)[C@@H]1[C@H](O)CCCC(/C=N/O)(/C=N/O)[C@@H]1N

conformer,shape,energy above the lowest (kcal/mol)
1,H19-N1-C2-O3 5°; N1-C2-C4-C5 -160°; C4-C5-O6-H23 54°; C9-C10-C11-N12 121°; C11-N12-O13-H31 -180°; hydrogen bond N1-H···N15 2.17 Å; hydrogen bond O6-H···O3 1.86 Å; hydrogen bond N18-H···O6 2.02 Å,0.00
2,H19-N1-C2-O3 4°; N1-C2-C4-C5 -160°; C4-C5-O6-H23 53°; C9-C10-C11-N12 143°; C11-N12-O13-H31 -180°; hydrogen bond N1-H···N12 2.22 Å; hydrogen bond O6-H···O3 1.88 Å; hydrogen bond N18-H···O6 2.17 Å,1.16
3,H19-N1-C2-O3 178°; N1-C2-C4-C5 -178°; C4-C5-O6-H23 -65°; C9-C10-C11-N12 140°; C11-N12-O13-H31 177°; hydrogen bond N1-H···N18 2.09 Å; hydrogen bond O6-H···O3 2.08 Å,2.10
4,H19-N1-C2-O3 -173°; N1-C2-C4-C5 -145°; C4-C5-O6-H23 48°; C9-C10-C11-N12 7°; C11-N12-O13-H31 176°; hydrogen bond O6-H···O3 1.86 Å; hydrogen bond N18-H···O6 2.02 Å,2.74
5,H19-N1-C2-O3 3°; N1-C2-C4-C5 -31°; C4-C5-O6-H23 65°; C9-C10-C11-N12 129°; C11-N12-O13-H31 -180°; hydrogen bond N1-H···O6 2.00 Å,2.86